Reaction thermochemistry, computed (gas phase, 298.15 K, machine-learned potential, ±3 kJ/mol):

reaction,ΔH (kJ/mol)
CC(C)C1CC(=O)N1 + ClCl ⇌ CC(C)C1NC(=O)C1Cl + Cl,-112
CC(C)C1CC(=O)N1 + C ⇌ CC + CCC1CC(=O)N1,20
CC(C)C1CC(=O)N1 + ClCl ⇌ CC(C)C1(Cl)CC(=O)N1 + Cl,-135
CC1C(=O)NC1C(N)=O + C ⇌ CC1NC(=O)C1C + NC=O,32
CC1C(=O)NC1C(N)=O + ClCl ⇌ NC(=O)C1NC(=O)C1CCl + Cl,-116
CC1C(=O)NC1C(N)=O + ClCl ⇌ CC1(Cl)C(=O)NC1C(N)=O + Cl,-116
CC1C(=O)NC1C(N)=O + O ⇌ CC1C(=O)NC1C(=O)O + N,12
CC1C(=O)NC1CCl + C ⇌ CC1NC(=O)C1C + CCl,17
CC1C(=O)NC1CCl + O ⇌ CC1C(=O)NC1CO + Cl,23
CC1C(=O)NC1CCl + ClCl ⇌ CC1C(=O)NC1C(Cl)Cl + Cl,-115
CC1C(=O)NC1CCl + ClCl ⇌ O=C1NC(CCl)C1CCl + Cl,-117
CC1C(=O)NC1CF + C ⇌ CC1NC(=O)C1C + CF,21
CC1C(=O)NC1CF + ClCl ⇌ CC1C(=O)NC1(Cl)CF + Cl,-131
CC1C(=O)NC1CF + ClCl ⇌ CC1C(=O)NC1C(F)Cl + Cl,-131